Electron affinities of radicals (calculated, gas phase, 298.15 K, ±0.02 eV):

radical: anion | electron affinity (eV)
[CH2]S(=O)(=O)n1ccc(=O)cc1: [CH2-]S(=O)(=O)n1ccc(=O)cc1 | 3.359
[CH2]C(=O)c1cc(C(=O)OC)nc(C)n1: [CH2-]C(=O)c1cc(C(=O)OC)nc(C)n1 | 2.408
[C]#Cc1ccc(C)nn1: [C-]#Cc1ccc(C)nn1 | 3.561
CC#CC([O])C=CC: CC#CC([O-])C=CC | 2.214
CC[CH]C(=O)OCC: CC[CH-]C(=O)OCC | 1.566
CC(C)c1nc(C([O])=O)c[nH]1: CC(C)c1nc(C(=O)[O-])c[nH]1 | 3.255
CC(C)C1=NC(C(=O)O)=C[N]1: CC(C)c1nc(C(=O)O)c[n-]1 | 3.447
CN([CH]S(C)(=O)=O)C(=O)CC(F)(F)F: CN([CH-]S(C)(=O)=O)C(=O)CC(F)(F)F | 2.763
[CH2]S(=O)(=O)CN(C)C(=O)CC(F)(F)F: [CH2-]S(=O)(=O)CN(C)C(=O)CC(F)(F)F | 2.853
CN(CS(C)(=O)=O)C(=O)[CH]C(F)(F)F: CN(CS(C)(=O)=O)C(=O)[CH-]C(F)(F)F | 3.142
[CH2]C(=O)Oc1c[nH]c2cc(C(N)=O)ccc12: [CH2-]C(=O)Oc1c[nH]c2cc(C(N)=O)ccc12 | 2.232
CC(=O)OC1=C[N]c2cc(C(N)=O)ccc21: CC(=O)Oc1c[n-]c2cc(C(N)=O)ccc12 | 2.898
CC(=O)Oc1c[nH]c2cc(C([NH])=O)ccc12: CC(=O)Oc1c[nH]c2cc(C([NH-])=O)ccc12 | 3.029
[CH2]C(=O)OCC(O)CS(C)(=O)=O: [CH2-]C(=O)OCC(O)CS(C)(=O)=O | 2.720
CC(=O)OCC([O])CS(C)(=O)=O: CC(=O)OCC([O-])CS(C)(=O)=O | 3.126
CC(=O)OCC(O)[CH]S(C)(=O)=O: CC(=O)OCC(O)[CH-]S(C)(=O)=O | 2.479
[CH2]S(=O)(=O)CC(O)COC(C)=O: [CH2-]S(=O)(=O)CC(O)COC(C)=O | 2.696
[CH2]C(=O)OC(N)(C#N)CC1CC1: [CH2-]C(=O)OC(N)(C#N)CC1CC1 | 2.350